**Calculated enthalpies of isomers (isolated molecules, 298.15 K)**

C15H19N (±3 kJ/mol):

{"isomer": "C=C[C@H](N/C=C\\Cc1ccccc1)C1CC1", "relative_enthalpy_kj_per_mol": 243}
{"isomer": "C(#CC1CCCNCCC1)c1ccccc1", "relative_enthalpy_kj_per_mol": 240}
{"isomer": "C=CC[C@H](C=C)N/C=C\\c1ccc(C)cc1", "relative_enthalpy_kj_per_mol": 202}
{"isomer": "C(=C/[C@H]1CCC[C@@H]2CC[C@@H]21)/c1cccnc1", "relative_enthalpy_kj_per_mol": 160}
{"isomer": "C=C(C)[C@H]1C=CCC[C@@H]1c1ccc(N)cc1", "relative_enthalpy_kj_per_mol": 99}
{"isomer": "CC[C@H](C)[C@H](N)c1ccc2ccccc2c1", "relative_enthalpy_kj_per_mol": 0}

C10H15NO (±0.9 kJ/mol):

{"isomer": "CC[C@@H]1C=C[C@H](NC(C)=O)C=C1", "relative_enthalpy_kj_per_mol": 0}
{"isomer": "CC[C@@H]1C=C[C@@H](NC(C)=O)C=C1", "relative_enthalpy_kj_per_mol": 0}

C6H3F6NO3 (±1.1 kJ/mol):

{"isomer": "O=C1NC(=O)[C@@H](C(F)(F)F)[C@H]1OC(F)(F)F", "relative_enthalpy_kj_per_mol": 8}
{"isomer": "O=C1NC(=O)[C@H](C(F)(F)F)[C@H]1OC(F)(F)F", "relative_enthalpy_kj_per_mol": 0}

C9H13O2P (±0.9 kJ/mol):

{"isomer": "CC#C[C@H]1COC(=O)[C@H]1P(C)C", "relative_enthalpy_kj_per_mol": 2}
{"isomer": "CC#C[C@H]1COC(=O)[C@@H]1P(C)C", "relative_enthalpy_kj_per_mol": 0}

C10H11F (±0.9 kJ/mol):

{"isomer": "F[C@H]1CC[C@H]1c1ccccc1", "relative_enthalpy_kj_per_mol": 11}
{"isomer": "F[C@H]1CC[C@@H]1c1ccccc1", "relative_enthalpy_kj_per_mol": 0}

C6H12O5S (±0.9 kJ/mol):

{"isomer": "CC[C@H]1CO[C@@H](OS(=O)(=O)O)C1", "relative_enthalpy_kj_per_mol": 3}
{"isomer": "CC[C@H]1CO[C@H](OS(=O)(=O)O)C1", "relative_enthalpy_kj_per_mol": 0}

C13H13ClO2 (±1.1 kJ/mol):

{"isomer": "C=C[C@H](O/C=C/c1ccc(Cl)cc1)[C@H]1CO1", "relative_enthalpy_kj_per_mol": 5}
{"isomer": "C=C[C@H](O/C=C/c1ccc(Cl)cc1)[C@@H]1CO1", "relative_enthalpy_kj_per_mol": 4}
{"isomer": "C=C[C@H](O/C=C\\c1ccc(Cl)cc1)[C@H]1CO1", "relative_enthalpy_kj_per_mol": 1}
{"isomer": "C=C[C@H](O/C=C\\c1ccc(Cl)cc1)[C@@H]1CO1", "relative_enthalpy_kj_per_mol": 0}

C5H10N2 (±0.7 kJ/mol):

{"isomer": "C=C[C@H]1C[C@@H]1NN", "relative_enthalpy_kj_per_mol": 4}
{"isomer": "C=C[C@H]1C[C@H]1NN", "relative_enthalpy_kj_per_mol": 0}